Tautomeric equilibria, computed (gas phase, 298.15 K, ±0.5 kcal/mol)

tautomer A	tautomer B	ΔH (A to B) (kcal/mol)	ΔG (A to B) (kcal/mol)
COC(O)=CC=CC(=N)O	COC(=O)CC=CC(N)=O	-29.9	-29.3
COC(=O)C=CCC(N)=O	COC(=O)CC=CC(N)=O	2.3	2.4
COC(=O)C=CC=C(N)O	COC(=O)CC=CC(N)=O	-14.1	-13.2
COC(=O)CC=CC(=N)O	COC(=O)CC=CC(N)=O	-10.9	-10.2